Geometry, calculated (isolated molecules, Å, at the energy minimum)

44
C14H23F2NO3S
H 0.196 -0.030 -2.420
H -0.988 -2.016 2.406
H -1.726 0.170 3.321
H 2.109 2.015 -1.277
H -0.247 0.932 2.765
C 0.832 -1.269 1.488
H -1.448 -2.261 0.191
H -0.875 -1.980 -1.447
H 0.553 2.272 -2.047
H 2.297 -0.426 -5.112
H 1.595 -0.543 1.764
F 3.297 -1.860 0.213
C 1.179 0.226 -2.020
O -1.950 2.868 1.857
C 2.935 -0.734 -0.471
F 3.124 0.315 0.377
C -0.954 0.130 2.551
H -0.162 2.476 0.145
H -3.823 1.040 2.937
H -4.663 2.251 1.938
N 1.711 -0.440 -4.297
O 3.266 0.700 -3.128
H 3.636 -0.608 -1.292
C -1.555 0.339 1.170
H 0.751 -0.705 -4.397
O -2.899 2.052 -0.291
C 2.153 0.210 -3.186
H -1.111 0.338 -0.884
C 0.398 1.557 -0.010
C -0.520 0.335 0.035
H -4.548 0.566 1.361
C 0.324 -0.976 0.062
H 1.318 -2.244 1.494
H 1.132 1.496 0.792
C -0.253 -1.222 2.557
H 0.203 -1.401 3.531
H 0.005 -3.076 -0.374
H 1.544 -1.822 -1.512
C 1.103 1.613 -1.375
C -0.553 -2.140 -0.416
S -2.562 1.821 1.087
H -2.281 -0.456 0.973
C -4.051 1.352 1.922
C 1.505 -0.867 -0.979

Structure: C[C@]12CCC[C@@H](S(C)(=O)=O)[C@H]1CC[C@@H](C(N)=O)[C@H]2C(F)F

22
C12H9Br
C 1.417 -0.642 1.067
C -0.648 -2.140 2.162
C 0.210 2.543 -1.656
C 1.674 -1.519 2.114
H 2.229 -0.078 0.628
C -0.904 -1.263 1.115
C 0.483 1.676 -0.609
C -1.311 0.973 -2.613
C 0.642 -2.270 2.666
C -0.151 0.431 -0.559
H 2.681 -1.622 2.493
C -0.683 2.212 -2.665
H 1.164 1.974 0.175
C 0.125 -0.502 0.555
H 0.840 -2.950 3.482
Br 1.066 4.228 -1.697
H -1.457 -2.714 2.590
H -1.529 -0.878 -1.555
C -1.050 0.091 -1.573
H -0.880 2.906 -3.469
H -2.004 0.694 -3.394
H -1.913 -1.149 0.744

Structure: Brc1cccc(-c2ccccc2)c1

17
C5H10ClN
H -1.021 -1.523 0.408
C -1.058 -0.459 0.639
H -1.362 1.393 -0.383
N 1.198 0.658 -0.697
H 0.087 0.986 1.721
C -1.211 0.344 -0.638
H 2.030 0.652 -1.270
Cl -2.508 -0.255 1.677
C 1.400 -0.175 0.481
C 0.054 0.205 -1.476
H 1.544 -1.235 0.219
H -2.081 -0.002 -1.196
H -0.027 0.818 -2.372
H 2.295 0.162 1.002
H 0.312 -0.675 2.283
C 0.190 -0.050 1.398
H 0.159 -0.844 -1.796

Structure: ClC1CCNCC1

24
C8H15N
H -0.215 -0.385 1.534
H 2.219 -2.016 -1.061
C 0.004 0.507 0.941
H -2.620 0.408 0.994
H -0.479 1.144 -1.066
C 1.428 -1.424 -0.600
H 2.019 0.317 1.660
H 0.031 -2.537 -1.790
H -1.104 1.711 2.518
C 1.499 0.660 0.754
H 1.748 1.714 0.614
H -0.497 2.623 1.118
H 0.453 -0.953 -2.427
C -0.878 0.452 -0.320
C -0.885 1.661 1.453
H -2.618 1.877 -0.003
H 2.940 -0.061 -0.484
N 1.932 -0.057 -0.446
H -1.454 -1.585 -0.131
C 0.201 -1.494 -1.513
C -1.086 -0.920 -0.920
H -1.859 -0.892 -1.692
C -1.988 1.146 0.499
H 1.210 -1.896 0.368

Structure: C1CNC[C@H]2CC[C@@H]2C1